# Enthalpies of isomers (computed, isolated molecules, 298.15 K)

## C8H12O4 (±0.2 kcal/mol)

isomer,enthalpy above the lowest of these (kcal/mol)
C=CO[C@@H](/C=C/OC)C(=O)OC,0.0
C=CO[C@@H](/C=C\OC)C(=O)OC,2.1

## C12H20N4O2 (±0.8 kcal/mol)

isomer,enthalpy above the lowest of these (kcal/mol)
CC(=O)N[C@@]1(CCO)c2nc[nH]c2CC[C@H]1CN,0.0
O=C(Nc1cnn[nH]1)[C@@H]1CCCCC[C@H]1CCO,29.5
NNc1cnc(OCC2CCCCCC2)nc1O,35.0
CC[C@@H](C)[C@H](OC1CC1)c1ncn(C(=O)CN)n1,50.6
OCn1nncc1NC[C@@H]1COC[C@@H]2CCC[C@@H]12,53.8
CCc1nonc1C(=O)NCN1CCCCCC1,63.9
C[C@@H]1CCC[C@@H](NO)[C@H]1[C@H](NO)c1cnccn1,88.8

## C13H20N4S (±0.8 kcal/mol)

isomer,enthalpy above the lowest of these (kcal/mol)
CN(c1nccnn1)[C@@H]1CCC[C@@H]2CCS[C@H]2C1,0.0
CN(c1nccnn1)[C@@]12CCCCC[C@@H]1SCC2,4.7

## C10H11ClO (±0.2 kcal/mol)

isomer,enthalpy above the lowest of these (kcal/mol)
COC/C=C/c1cccc(Cl)c1,0.0
COC/C=C\c1cccc(Cl)c1,1.6

## C7H11NO3 (±0.2 kcal/mol)

isomer,enthalpy above the lowest of these (kcal/mol)
CO/C=N/C(=O)CCC(C)=O,0.0
CO/C=N\C(=O)CCC(C)=O,3.6

## C6H9NO (±0.4 kcal/mol)

isomer,enthalpy above the lowest of these (kcal/mol)
C=C(C)CC(=N)C=O,0.0
CC#C[C@@H](N)CC=O,19.3
C#CCCC(=N)OC,22.4

## C17H24F3N3O (±0.3 kcal/mol)

isomer,enthalpy above the lowest of these (kcal/mol)
FC(F)(F)Oc1ccnc(CN[C@@H]2CCCC[C@@H]3CNCC[C@H]32)c1,0.0
FC(F)(F)Oc1ccnc(CN[C@@H]2CCCC[C@H]3CNCC[C@@H]32)c1,0.6
FC(F)(F)Oc1ccnc(CN[C@@H]2CCCC[C@H]3CNCC[C@H]32)c1,1.5
FC(F)(F)Oc1ccnc(CN[C@@H]2CCCC[C@@H]3CNCC[C@@H]32)c1,3.0

## C9H14O2 (±0.5 kcal/mol)

isomer,enthalpy above the lowest of these (kcal/mol)
C=C[C@H]1CC[C@H](C(=O)O)CC1,0.0
CC/C=C/[C@@H]1C[C@H]1C(=O)OC,31.3
CC/C=C/[C@@H]1C[C@@H]1OC(C)=O,33.4
CC(=O)[C@@H]1C[C@@H]1/C=C/CCO,39.1
COC/C=C/[C@@H]1C[C@H]1C(C)=O,50.9
COC[C@@H]1C[C@H]1/C=C/C(C)=O,51.2